## Conformers, calculated (gas phase, atoms numbered as in the SMILES, hydrogens last, ±0.004 eV)

### CC(C)(C)COc1nc2ccccc2c2c1CC2

conformer	shape	ΔE (eV)
1	C1-C2-C5-O6 179°; C2-C5-O6-C7 180°; C5-O6-C7-N8 0°	0.000
2	C1-C2-C5-O6 -59°; C2-C5-O6-C7 -104°; C5-O6-C7-N8 0°	0.037

### CC(C)(C)COc1nnn(C#CB(O)O)n1

conformer	shape	ΔE (eV)
1	C1-C2-C5-O6 -179°; C2-C5-O6-C7 180°; C5-O6-C7-N8 -179°; C12-B13-O14-H28 0°; C12-B13-O15-H29 0°	0.000
2	C1-C2-C5-O6 -179°; C2-C5-O6-C7 -178°; C5-O6-C7-N8 1°; C12-B13-O14-H28 0°; C12-B13-O15-H29 0°	0.021
3	C1-C2-C5-O6 -61°; C2-C5-O6-C7 105°; C5-O6-C7-N8 -177°; C12-B13-O14-H28 0°; C12-B13-O15-H29 0°	0.048
4	C1-C2-C5-O6 -179°; C2-C5-O6-C7 -101°; C5-O6-C7-N8 -8°; C12-B13-O14-H28 -180°; C12-B13-O15-H29 180°	0.190

### CC(C)(C)COc1nnon1

conformer	shape	ΔE (eV)
1	C1-C2-C5-O6 61°; C2-C5-O6-C7 180°; C5-O6-C7-N8 -180°	0.000
2	C1-C2-C5-O6 -60°; C2-C5-O6-C7 -104°; C5-O6-C7-N8 179°	0.051
3	C1-C2-C5-O6 61°; C2-C5-O6-C7 180°; C5-O6-C7-N8 0°	0.072
4	C1-C2-C5-O6 -179°; C2-C5-O6-C7 -100°; C5-O6-C7-N8 -8°	0.101

### CC(C)(C)CS(=O)(=O)CC[C@]1(F)CS[C@H]2COCN[C@H]21

conformer	shape	ΔE (eV)
1	C1-C2-C5-S6 -53°; C2-C5-S6-O7 -160°; C5-S6-C9-C10 -174°; S6-C9-C10-C11 -172°; C9-C10-C11-F12 -166°; S14 on C15 equatorial; C11 on C20 axial	0.000
2	C1-C2-C5-S6 61°; C2-C5-S6-O7 -67°; C5-S6-C9-C10 178°; S6-C9-C10-C11 -175°; C9-C10-C11-F12 52°; S14 on C15 axial; C11 on C20 equatorial	0.073
3	C1-C2-C5-S6 -54°; C2-C5-S6-O7 -59°; C5-S6-C9-C10 -70°; S6-C9-C10-C11 176°; C9-C10-C11-F12 -63°; S14 on C15 axial; C11 on C20 equatorial	0.096
4	C1-C2-C5-S6 -77°; C2-C5-S6-O7 179°; C5-S6-C9-C10 61°; S6-C9-C10-C11 167°; C9-C10-C11-F12 -59°; S14 on C15 axial; C11 on C20 equatorial	0.106
5	C1-C2-C5-S6 164°; C2-C5-S6-O7 -57°; C5-S6-C9-C10 168°; S6-C9-C10-C11 -180°; C9-C10-C11-F12 49°; S14 on C15 axial; C11 on C20 equatorial	0.115

### CC(C)(C)CS(=O)(=O)CC[C@]1(F)CS[C@H]2COCN[C@@H]21

conformer	shape	ΔE (eV)
1	C1-C2-C5-S6 55°; C2-C5-S6-O7 33°; C5-S6-C9-C10 -176°; S6-C9-C10-C11 -136°; C9-C10-C11-F12 -46°; S14 on C15 equatorial; C11 on C20 equatorial; hydrogen bond N19-H···O7 2.10 Å	0.000
2	C1-C2-C5-S6 55°; C2-C5-S6-O7 -69°; C5-S6-C9-C10 68°; S6-C9-C10-C11 120°; C9-C10-C11-F12 165°; S14 on C15 equatorial; C11 on C20 equatorial; hydrogen bond N19-H···O7 2.14 Å	0.110
3	C1-C2-C5-S6 59°; C2-C5-S6-O7 -70°; C5-S6-C9-C10 179°; S6-C9-C10-C11 -162°; C9-C10-C11-F12 175°; S14 on C15 equatorial; C11 on C20 equatorial	0.153
4	C1-C2-C5-S6 60°; C2-C5-S6-O7 66°; C5-S6-C9-C10 179°; S6-C9-C10-C11 179°; C9-C10-C11-F12 49°; S14 on C15 equatorial; C11 on C20 equatorial	0.157
5	C1-C2-C5-S6 175°; C2-C5-S6-O7 61°; C5-S6-C9-C10 46°; S6-C9-C10-C11 61°; C9-C10-C11-F12 -71°; S14 on C15 equatorial; C11 on C20 equatorial; hydrogen bond N19-H···O8 2.09 Å	0.166

### CC(C)(C)CS(=O)(=O)CC[C@]1(F)CS[C@@H]2COCN[C@H]21

conformer	shape	ΔE (eV)
1	C1-C2-C5-S6 -71°; C2-C5-S6-O7 28°; C5-S6-C9-C10 178°; S6-C9-C10-C11 172°; C9-C10-C11-F12 57°; S14 on C15 equatorial; C11 on C20 equatorial	0.000
2	C1-C2-C5-S6 -49°; C2-C5-S6-O7 -52°; C5-S6-C9-C10 78°; S6-C9-C10-C11 -177°; C9-C10-C11-F12 -48°; S14 on C15 equatorial; C11 on C20 equatorial	0.016
3	C1-C2-C5-S6 171°; C2-C5-S6-O7 29°; C5-S6-C9-C10 -73°; S6-C9-C10-C11 176°; C9-C10-C11-F12 -55°; S14 on C15 equatorial; C11 on C20 equatorial	0.019
4	C1-C2-C5-S6 47°; C2-C5-S6-O7 176°; C5-S6-C9-C10 61°; S6-C9-C10-C11 120°; C9-C10-C11-F12 59°; S14 on C15 equatorial; C11 on C20 equatorial	0.093
5	C1-C2-C5-S6 170°; C2-C5-S6-O7 29°; C5-S6-C9-C10 -95°; S6-C9-C10-C11 97°; C9-C10-C11-F12 -53°; S14 on C15 equatorial; C11 on C20 equatorial	0.094